**Geometry and vibrations (computed, isolated molecules, Å, at the energy minimum)**

CCO[C@@]1(OC(=O)c2ccccc2)CCS1, C12H14O3S

30
CCO[C@@]1(OC(=O)c2ccccc2)CCS1 C12H14O3S
H -3.50 -3.31 0.45
H -1.18 4.40 0.08
C -1.48 -3.52 -2.27
C 2.44 0.80 0.70
S 0.35 2.72 -0.88
H -1.78 2.28 1.09
H -0.56 2.64 2.34
O -0.45 0.34 0.31
H -2.16 -1.25 0.80
C -0.75 2.57 1.27
H 3.43 0.54 2.59
H 0.40 4.41 0.89
H 2.23 -0.26 0.54
C -0.36 3.79 0.43
C -2.73 -3.04 -0.25
C -0.74 -2.37 -2.08
H 0.04 -2.08 -2.77
C 3.62 0.99 1.62
O 0.68 0.03 -1.61
H 3.84 2.04 1.75
C -0.15 -0.33 -0.82
H -3.07 -4.75 -1.51
C -0.98 -1.55 -0.97
H 4.50 0.50 1.19
C 0.19 1.60 0.57
H -1.29 -4.15 -3.12
O 1.32 1.43 1.33
C -2.48 -3.86 -1.36
C -1.98 -1.89 -0.06
H 2.61 1.27 -0.27

Vibrational wavenumbers, cm⁻¹: 28, 35, 69, 91, 107, 123, 132, 164, 184, 192, 253, 281, 325, 327, 405, 410, 437, 445, 456, 536, 620, 624, 675, 697, 700, 719, 738, 813, 816, 829, 865, 867, 888, 959, 963, 976, 1001, 1010, 1015, 1019, 1041, 1046, 1095, 1100, 1123, 1129, 1171, 1176, 1188, 1195, 1220, 1228, 1264, 1307, 1318, 1324, 1338, 1349, 1406, 1438, 1476, 1486, 1494, 1501, 1506, 1521, 1530, 1633, 1652, 1776, 3042, 3050, 3082, 3091, 3092, 3131, 3137, 3144, 3160, 3185, 3196, 3205, 3214, 3221
Zero-point energy: 6.557 eV
Entropy at 298.15 K (vibrations below 60 cm^-1 counted as 60): 518.6 J/(mol K)
Rotational constants (GHz): 0.895, 0.271, 0.251

CCO[C@@]1(OC(F)(F)F)[C@@H]2C[C@@H]2NC[C@@]1(C(N)=O)C(F)F, C11H15F5N2O3

36
CCO[C@@]1(OC(F)(F)F)[C@@H]2C[C@@H]2NC[C@@]1(C(N)=O)C(F)F C11H15F5N2O3
N 0.94 -2.20 1.59
H 1.64 1.39 -2.06
H -2.27 -0.61 -1.45
C -2.34 -0.58 -0.36
C 2.09 1.24 0.66
C 0.19 0.57 2.21
C 0.33 -1.48 -2.16
C 0.07 0.00 -0.24
H -4.18 -1.65 -0.23
C 0.50 2.57 -0.58
O 0.87 -0.85 -1.12
H 1.20 2.96 1.25
H 0.01 -2.21 1.20
H 1.41 -3.08 1.69
H -2.77 0.38 -0.07
N 1.56 2.57 0.39
C -3.16 -1.72 0.16
C 1.02 0.18 0.97
H -0.08 3.48 -0.56
H -1.31 1.44 -1.16
O -1.04 -0.71 0.24
H 0.30 2.39 -2.79
F -0.68 1.59 1.95
C 1.74 -1.14 1.32
F 1.03 1.01 3.18
H -2.74 -2.67 -0.15
H 2.78 1.30 1.49
F 1.31 -1.96 -2.91
C -0.27 1.31 -0.93
O 2.95 -1.18 1.43
F -0.44 -2.52 -1.80
F -0.43 -0.70 -2.94
H 2.67 0.89 -0.19
C 0.71 1.92 -1.90
H -0.39 -0.26 2.61
H -3.21 -1.69 1.25

Vibrational wavenumbers, cm⁻¹: 45, 55, 63, 76, 81, 94, 114, 136, 148, 169, 179, 193, 228, 246, 252, 272, 294, 329, 335, 341, 356, 388, 394, 418, 464, 477, 502, 525, 548, 558, 580, 608, 635, 647, 655, 681, 715, 748, 775, 784, 795, 832, 838, 851, 908, 932, 964, 977, 1013, 1020, 1055, 1065, 1073, 1075, 1114, 1121, 1130, 1132, 1140, 1146, 1164, 1180, 1193, 1206, 1222, 1232, 1264, 1280, 1309, 1320, 1324, 1358, 1370, 1391, 1405, 1410, 1427, 1435, 1436, 1492, 1496, 1503, 1510, 1525, 1539, 1630, 1776, 3050, 3052, 3092, 3116, 3134, 3141, 3150, 3154, 3164, 3186, 3217, 3246, 3546, 3561, 3694
Zero-point energy: 7.513 eV
Entropy at 298.15 K (vibrations below 60 cm^-1 counted as 60): 598.6 J/(mol K)
Rotational constants (GHz): 0.428, 0.285, 0.279

CCO[C@@]1(OC(F)(F)F)[C@@H]2C[C@H]2NC[C@]1(C(N)=O)C(F)F, C11H15F5N2O3

36
CCO[C@@]1(OC(F)(F)F)[C@@H]2C[C@H]2NC[C@]1(C(N)=O)C(F)F C11H15F5N2O3
H 2.65 2.70 -0.32
H -0.16 2.64 -0.86
H -0.47 -2.23 -1.60
F 1.56 -2.72 1.98
H -1.68 -0.19 2.12
H -2.83 -2.81 -2.21
C -1.42 1.49 0.97
C 0.18 -0.22 -0.12
C 0.78 1.15 2.05
C 0.62 2.41 -0.14
C 2.18 -0.12 -2.13
H 0.28 0.85 -1.93
H 0.67 3.26 0.53
C 0.07 1.18 0.69
O -1.08 -0.74 -0.29
O -2.01 2.37 0.39
H 2.64 0.39 -0.12
N -2.01 0.75 1.96
F 0.49 2.30 2.71
F 2.13 1.13 1.92
F -0.37 -1.80 2.22
C 0.91 0.17 -1.36
H 0.50 0.32 2.69
O 1.05 -1.15 0.61
C -1.29 -1.52 -1.48
H 2.14 0.23 -3.15
F 0.00 -3.13 0.57
C 0.56 -2.17 1.31
H -3.00 0.89 2.04
H -3.41 -1.51 -1.15
C -2.61 -2.23 -1.31
H -1.31 -0.85 -2.33
N 1.92 2.26 -0.86
H 2.74 -1.02 -1.96
H -2.57 -2.91 -0.46
C 2.17 0.85 -0.98

Vibrational wavenumbers, cm⁻¹: 54, 63, 66, 73, 80, 101, 123, 153, 159, 165, 182, 197, 204, 211, 258, 268, 292, 310, 315, 346, 350, 381, 398, 422, 444, 454, 463, 514, 528, 550, 555, 571, 613, 622, 652, 682, 708, 769, 778, 801, 822, 828, 850, 872, 910, 932, 959, 988, 1017, 1025, 1042, 1063, 1080, 1082, 1103, 1114, 1134, 1135, 1150, 1152, 1162, 1174, 1191, 1195, 1209, 1249, 1282, 1293, 1305, 1315, 1327, 1361, 1374, 1389, 1405, 1426, 1432, 1438, 1457, 1464, 1494, 1509, 1513, 1526, 1532, 1648, 1774, 3053, 3056, 3098, 3106, 3134, 3141, 3143, 3143, 3150, 3154, 3158, 3241, 3553, 3582, 3706
Zero-point energy: 7.501 eV
Entropy at 298.15 K (vibrations below 60 cm^-1 counted as 60): 600.2 J/(mol K)
Rotational constants (GHz): 0.393, 0.295, 0.294

CCO[C@@]1(OC(F)(F)F)C[C@H](N[C@H](OC)c2cncnc2O)CO1, C13H18F3N3O5

42
CCO[C@@]1(OC(F)(F)F)C[C@H](N[C@H](OC)c2cncnc2O)CO1 C13H18F3N3O5
N -1.95 1.79 -3.29
F 0.46 -1.10 5.50
C 1.11 -0.88 0.24
F 0.46 1.01 5.10
H -0.47 0.46 -0.28
H 1.25 -1.95 0.39
H 2.10 2.32 0.54
H 2.65 3.68 1.51
N -1.13 -1.54 -0.60
O 0.88 -0.48 3.48
C -0.37 -0.55 0.13
H -1.64 0.05 1.83
C -0.79 2.18 -3.85
H 1.19 2.96 3.39
C -1.94 0.60 -2.73
N 0.34 1.50 -3.90
H 0.97 3.61 0.98
C 1.82 3.01 1.32
H -0.43 -4.12 -2.64
C 0.17 -0.19 4.58
C -0.88 -1.59 -2.03
H 2.26 1.64 2.93
H -0.85 -1.54 1.98
C -0.75 -0.52 1.61
O 0.27 1.47 2.37
C -0.82 -0.24 -2.71
H 1.71 -0.56 -0.61
H -1.71 -2.16 -2.46
C 0.30 0.28 -3.32
O -3.08 0.17 -2.16
O 0.34 -2.23 -2.30
H 0.04 -3.79 -0.96
H 1.29 -4.01 -2.22
H -2.12 -1.40 -0.45
H -3.73 0.87 -2.29
H 1.21 -0.30 -3.36
C 0.48 0.13 2.22
C 1.45 2.27 2.59
H -0.80 3.16 -4.30
F -1.15 -0.22 4.38
C 0.30 -3.62 -2.01
O 1.56 -0.16 1.40

Vibrational wavenumbers, cm⁻¹: 13, 18, 34, 43, 51, 72, 82, 88, 105, 124, 128, 146, 151, 163, 185, 209, 241, 255, 282, 297, 306, 340, 342, 352, 378, 412, 434, 457, 475, 497, 519, 544, 555, 575, 585, 598, 608, 633, 651, 696, 712, 762, 789, 796, 801, 826, 862, 874, 903, 923, 926, 938, 966, 978, 1007, 1019, 1050, 1060, 1079, 1085, 1117, 1122, 1135, 1158, 1160, 1174, 1187, 1191, 1193, 1203, 1219, 1220, 1236, 1248, 1260, 1286, 1288, 1318, 1327, 1333, 1344, 1346, 1360, 1367, 1387, 1398, 1402, 1428, 1429, 1437, 1472, 1487, 1489, 1493, 1495, 1506, 1508, 1522, 1525, 1525, 1623, 1661, 2992, 3002, 3018, 3046, 3051, 3077, 3085, 3097, 3120, 3127, 3140, 3146, 3153, 3160, 3198, 3210, 3545, 3769
Zero-point energy: 8.959 eV
Entropy at 298.15 K (vibrations below 60 cm^-1 counted as 60): 666.0 J/(mol K)
Rotational constants (GHz): 0.403, 0.132, 0.119

CCO[C@@]1(OC)C[C@@H](S(=O)(=O)Nc2cn[nH]n2)C[C@@H]1CCO, C12H22N4O5S

44
CCO[C@@]1(OC)C[C@@H](S(=O)(=O)Nc2cn[nH]n2)C[C@@H]1CCO C12H22N4O5S
C -0.22 1.56 3.92
H -0.57 1.22 6.12
H 0.08 -0.47 3.87
H -0.50 -0.95 -4.71
C -0.06 -1.13 -3.73
H 4.27 1.00 -2.67
H -2.10 -4.73 -1.02
H -0.20 4.60 3.95
O -2.48 0.56 2.35
H 1.65 0.78 0.79
N -0.41 3.20 5.40
C -0.43 -0.57 -1.47
C 2.67 1.73 -1.82
O 3.34 0.81 -2.68
H 3.09 1.68 -0.81
H 0.97 -0.77 -3.73
N -0.08 2.69 3.23
S -1.24 -0.10 2.11
C -0.52 0.61 0.66
C -1.37 0.25 -0.58
H -2.11 -2.44 -2.03
H 1.04 -0.88 0.82
N -0.22 3.62 4.17
H 1.73 -0.71 -1.47
C -1.57 -2.66 -1.11
C -0.42 1.87 5.27
H -0.54 1.67 0.86
H 0.84 1.35 -2.84
C -1.20 -4.12 -1.02
H -1.66 1.15 -1.12
O -0.86 -0.43 -2.79
H 0.65 2.14 -1.29
H -0.06 -2.20 -3.53
H -0.65 -4.31 -0.10
H -2.19 -2.38 -0.26
C 0.90 0.10 0.38
H 2.79 2.75 -2.19
H -0.58 -4.42 -1.86
C 1.20 1.35 -1.81
C 0.96 -0.00 -1.15
N -0.13 0.32 3.28
O -0.35 -1.92 -1.09
H -2.29 -0.29 -0.34
O -1.17 -1.53 2.07

Vibrational wavenumbers, cm⁻¹: 19, 23, 30, 36, 42, 70, 75, 102, 104, 120, 131, 148, 166, 181, 199, 212, 231, 251, 265, 284, 293, 300, 329, 343, 353, 371, 393, 416, 442, 457, 477, 488, 514, 544, 585, 608, 626, 691, 706, 715, 767, 806, 816, 828, 841, 851, 866, 894, 904, 943, 959, 986, 988, 997, 1034, 1040, 1052, 1078, 1088, 1109, 1111, 1118, 1136, 1156, 1167, 1181, 1185, 1189, 1192, 1202, 1215, 1223, 1239, 1247, 1254, 1271, 1290, 1297, 1310, 1316, 1322, 1336, 1342, 1350, 1370, 1377, 1402, 1405, 1411, 1432, 1451, 1454, 1477, 1484, 1491, 1492, 1497, 1504, 1508, 1524, 1528, 1529, 1534, 1583, 3005, 3029, 3030, 3036, 3046, 3050, 3074, 3076, 3092, 3097, 3099, 3100, 3106, 3126, 3130, 3133, 3144, 3146, 3280, 3601, 3685, 3862
Zero-point energy: 9.934 eV
Entropy at 298.15 K (vibrations below 60 cm^-1 counted as 60): 667.1 J/(mol K)
Rotational constants (GHz): 0.399, 0.167, 0.131

CCO[C@@]1(OC)C[C@H](S(=O)(=O)Nc2cn[nH]n2)C[C@@H]1CCO, C12H22N4O5S

44
CCO[C@@]1(OC)C[C@H](S(=O)(=O)Nc2cn[nH]n2)C[C@@H]1CCO C12H22N4O5S
H -0.33 -1.59 -0.84
H 2.87 1.49 2.04
H -1.36 -0.19 -0.55
C -1.93 -0.95 2.07
H 1.58 -3.45 1.21
C -0.84 1.81 -4.53
H -3.28 0.66 2.52
H 1.15 -0.39 3.70
C -1.17 0.60 -3.92
H 2.57 -2.01 0.93
C 0.61 0.33 -1.29
C -0.34 -0.56 -0.48
O 0.65 1.61 3.68
O 1.82 0.61 -3.57
S 1.05 -0.36 -2.87
N -2.46 0.62 -3.57
H 2.54 -0.28 -0.51
O -0.84 -0.05 1.87
C 1.85 0.56 -0.42
H 2.37 0.74 4.27
O 1.52 -1.70 -2.68
H -2.45 -0.01 3.93
H 0.68 1.55 1.05
N -2.85 1.81 -3.99
N -1.94 2.57 -4.56
H 0.10 2.15 -4.93
H -2.39 -1.20 1.11
H 1.38 -2.51 -0.29
H 0.15 1.29 -1.53
H -0.14 1.32 3.21
H 2.39 1.46 -0.69
C 1.58 -2.45 0.78
O 0.58 -1.73 1.49
C 2.25 0.60 2.13
H -3.77 -0.92 3.17
H -1.56 -1.87 2.52
H -0.90 -1.35 -3.39
N -0.38 -0.53 -3.68
H -3.80 2.11 -3.90
C 1.60 0.58 3.51
C -2.92 -0.26 2.97
C 0.16 -0.48 0.99
H 2.91 -0.27 2.05
C 1.24 0.62 0.98

Vibrational wavenumbers, cm⁻¹: 20, 27, 35, 40, 62, 79, 90, 105, 123, 134, 154, 165, 178, 194, 208, 219, 239, 248, 277, 282, 307, 316, 337, 350, 375, 412, 432, 445, 462, 500, 510, 524, 533, 568, 574, 616, 636, 652, 703, 715, 724, 776, 806, 822, 838, 870, 871, 908, 914, 929, 957, 987, 990, 1014, 1034, 1051, 1066, 1080, 1100, 1112, 1118, 1124, 1147, 1156, 1158, 1179, 1183, 1189, 1193, 1200, 1211, 1216, 1242, 1244, 1260, 1265, 1290, 1303, 1315, 1319, 1326, 1341, 1364, 1376, 1385, 1402, 1404, 1416, 1420, 1430, 1440, 1466, 1476, 1481, 1494, 1495, 1510, 1512, 1515, 1516, 1518, 1534, 1538, 1581, 3024, 3032, 3034, 3038, 3045, 3047, 3068, 3075, 3078, 3084, 3098, 3103, 3106, 3130, 3131, 3132, 3133, 3143, 3297, 3579, 3686, 3778
Zero-point energy: 9.968 eV
Entropy at 298.15 K (vibrations below 60 cm^-1 counted as 60): 653.0 J/(mol K)
Rotational constants (GHz): 0.399, 0.164, 0.143